Relaxed molecules, computed positions (Å). Atoms in no particular order

21
C6H10N2O3
C 0.584 -1.230 -0.320
C -0.813 -1.379 -0.908
H -2.699 -1.791 -0.198
C 0.044 1.067 0.503
H -1.607 -2.942 0.164
H 1.260 -0.837 -1.078
H 1.214 3.408 -1.354
C 0.421 3.006 -0.734
O -1.057 1.440 0.794
H -1.199 -0.401 -1.196
H 0.965 -2.199 0.004
O 0.899 1.732 -0.278
H -0.929 -1.165 1.612
H -0.495 2.881 -1.306
H -0.748 -1.979 -1.819
H 0.228 3.655 0.115
C 2.019 -0.143 1.346
C 0.618 -0.303 0.916
N -1.740 -1.943 0.083
O -0.095 -0.829 1.992
N 3.128 -0.046 1.656

Bonds of each atom but hydrogen, with their lengths:
C1: C2 1.523, H6 1.089, H11 1.090, C18 1.545
C2: C1 1.523, H10 1.090, H15 1.093, N19 1.470
C4: O9 1.198, O12 1.335, C18 1.542
C8: H7 1.084, O12 1.435, H14 1.087, H16 1.086
O9: C4 1.198
O12: C4 1.335, C8 1.435
C17: C18 1.474, N21 1.156
C18: C1 1.545, C4 1.542, C17 1.474, O20 1.394
N19: C2 1.470, H3 1.011, H5 1.011
O20: H13 0.976, C18 1.394
N21: C17 1.156

Double bond: C4=O9
Triple bond: C17#N21

SMILES: COC(=O)[C@](O)(C#N)CCN

Atoms in the order of the SMILES: C8, O12, C4, O9, C18, O20, C17, N21, C1, C2, N19

26
C10H12O3S
S -1.253 -2.243 2.398
H 2.419 1.722 0.834
H -2.584 -1.271 0.663
C 0.291 -0.890 0.561
C 0.416 0.559 -2.193
C 1.188 0.100 0.166
C 1.363 0.825 2.471
H 1.794 1.489 3.207
H 0.159 -0.285 3.896
H -0.700 0.475 -4.560
C 0.458 -0.154 2.865
C 1.579 0.245 -1.277
H -3.559 -2.023 1.962
O 0.857 1.104 -3.337
H -0.129 -1.564 -0.174
O -0.743 0.333 -1.968
H 0.342 1.797 -5.157
C -0.077 -0.990 1.895
C -0.170 1.386 -4.296
H -2.781 -0.434 2.238
H -0.876 2.104 -3.888
H 2.017 -0.683 -1.654
O -1.364 -2.175 3.874
C 1.717 0.953 1.132
C -2.699 -1.397 1.739
H 2.336 1.017 -1.403

Bonds of each atom but hydrogen, with their lengths:
S1: C18 1.791, O23 1.482, C25 1.800
C4: C6 1.393, H15 1.082, C18 1.387
C5: C12 1.513, O14 1.342, O16 1.202
C6: C4 1.393, C12 1.502, C24 1.393
C7: H8 1.081, C11 1.390, C24 1.391
C11: C7 1.390, H9 1.081, C18 1.388
C12: C5 1.513, C6 1.502, H22 1.093, H26 1.089
O14: C5 1.342, C19 1.433
O16: C5 1.202
C18: S1 1.791, C4 1.387, C11 1.388
C19: H10 1.087, O14 1.433, H17 1.083, H21 1.086
O23: S1 1.482
C24: H2 1.083, C6 1.393, C7 1.391
C25: S1 1.800, H3 1.089, H13 1.087, H20 1.088

Double bonds: S1=O23, C5=O16
Aromatic bonds: C4:C6, C4:C18, C6:C24, C7:C11, C7:C24, C11:C18

SMILES: COC(=O)Cc1cccc([S@](C)=O)c1

Atoms in the order of the SMILES: C19, O14, C5, O16, C12, C6, C24, C7, C11, C18, S1, C25, O23, C4

22
C7H11NO3
H -2.734 0.988 -1.352
N 0.671 -1.851 0.117
H 1.899 1.040 -0.601
H -1.120 1.820 1.468
O 2.258 -1.876 -1.962
O -2.135 -0.950 0.892
H -3.337 1.833 0.064
H -0.113 -2.154 0.690
O 3.273 0.031 -2.472
C 2.599 -0.618 -1.717
H 1.643 -2.179 -1.248
H 1.074 0.907 1.826
H -0.056 -0.400 2.204
H 3.010 0.020 0.258
C -0.802 1.027 0.786
C -2.029 0.187 0.486
C 0.338 0.222 1.403
C 2.134 -0.005 -0.396
H -0.490 1.534 -0.131
C -3.102 0.847 -0.334
C 1.009 -0.650 0.370
H -3.991 0.226 -0.354

Bonds of each atom but hydrogen, with their lengths:
N2: H8 1.017, C21 1.273
O5: C10 1.326, H11 0.990
O6: C16 1.212
O9: C10 1.202
C10: O5 1.326, O9 1.202, C18 1.529
C15: H4 1.093, C16 1.517, C17 1.526, H19 1.093
C16: O6 1.212, C15 1.517, C20 1.503
C17: H12 1.091, H13 1.088, C15 1.526, C21 1.509
C18: H3 1.091, C10 1.529, H14 1.093, C21 1.506
C20: H1 1.092, H7 1.089, C16 1.503, H22 1.085
C21: N2 1.273, C17 1.509, C18 1.506

Double bonds: N2=C21, O6=C16, O9=C10

SMILES: CC(=O)CCC(=N)CC(=O)O

Atoms in the order of the SMILES: C20, C16, O6, C15, C17, C21, N2, C18, C10, O9, O5

30
C9H18N2O
C -0.151 1.809 0.597
H 1.030 -0.630 0.594
H -0.398 0.542 2.882
O -2.634 -1.387 1.815
H 1.506 2.022 -0.805
H -0.062 2.385 -1.515
H 0.845 0.379 -3.879
C 0.456 1.729 -0.816
C 1.480 -1.623 -2.250
C -0.820 0.454 0.806
C -1.962 -1.071 4.087
C -1.914 -0.799 2.603
H -1.572 -2.072 4.267
H -1.805 0.439 0.338
C 0.090 -0.507 0.048
C 0.356 0.248 -1.252
H 2.373 -1.917 -2.800
N -1.019 0.141 2.203
H 0.643 1.930 1.338
H 1.793 1.599 -3.007
H -0.527 0.125 -1.905
H 2.605 0.202 -3.712
H 1.442 -2.198 -1.330
H -1.389 -0.355 4.672
H -0.844 2.638 0.723
N 1.550 -0.200 -1.956
C 1.701 0.533 -3.203
H -0.374 -1.481 -0.088
H 0.599 -1.879 -2.859
H -3.000 -1.055 4.407

Bonds of each atom but hydrogen, with their lengths:
C1: C8 1.540, C10 1.526, H19 1.093, H25 1.088
O4: C12 1.219
C8: C1 1.540, H5 1.090, H6 1.090, C16 1.547
C9: H17 1.089, H23 1.086, N26 1.455, H29 1.101
C10: C1 1.526, H14 1.091, C15 1.525, N18 1.445
C11: C12 1.509, H13 1.089, H24 1.088, H30 1.086
C12: O4 1.219, C11 1.509, N18 1.358
C15: H2 1.094, C10 1.525, C16 1.527, H28 1.087
C16: C8 1.547, C15 1.527, H21 1.105, N26 1.457
N18: H3 1.004, C10 1.445, C12 1.358
N26: C9 1.455, C16 1.457, C27 1.454
C27: H7 1.102, H20 1.088, H22 1.089, N26 1.454

Double bond: O4=C12

C16 [C@@H]: H21, N26, C15 clockwise seen from C8

SMILES: CC(=O)N[C@H]1CC[C@@H](N(C)C)C1

Atoms in the order of the SMILES: C11, C12, O4, N18, C10, C1, C8, C16, N26, C27, C9, C15

19
C5H9BO4
O -1.527 -0.904 -0.767
C -0.647 -0.130 -1.457
O 3.121 0.776 0.176
B 2.144 0.606 1.105
H -2.180 -2.099 -2.331
C 0.422 0.392 -0.855
O 2.419 0.780 2.419
H -1.248 1.194 0.978
H -3.157 -0.641 -2.024
H 1.098 0.991 -1.444
H 0.653 -0.907 0.818
H 3.957 1.007 0.588
H 1.614 0.690 2.948
C -2.576 -1.439 -1.558
C -0.381 0.747 1.491
H -0.868 0.026 -2.507
C 0.696 0.171 0.603
O -0.322 0.742 2.702
H -3.214 -2.007 -0.889

Bonds of each atom but hydrogen, with their lengths:
O1: C2 1.360, C14 1.419
C2: O1 1.360, C6 1.333, H16 1.084
O3: B4 1.359, H12 0.960
B4: O3 1.359, O7 1.354, C17 1.593
C6: C2 1.333, H10 1.078, C17 1.500
O7: B4 1.354, H13 0.967
C14: O1 1.419, H5 1.091, H9 1.092, H19 1.085
C15: H8 1.102, C17 1.510, O18 1.212
C17: B4 1.593, C6 1.500, H11 1.100, C15 1.510
O18: C15 1.212

Double bonds: C2=C6, C15=O18

C17 [C@H]: H11, C15, B4 anticlockwise seen from C6
C2=C6 Z: O1 and C17 on the same side

SMILES: CO/C=C\[C@H](C=O)B(O)O

Atoms in the order of the SMILES: C14, O1, C2, C6, C17, C15, O18, B4, O7, O3

20
C5H11N3O
N -0.203 -1.624 0.817
H -1.194 -2.047 -0.970
H 1.112 -1.584 -0.775
C 0.667 2.192 -1.770
H 0.473 -1.100 2.721
O 0.826 2.524 -2.931
H -1.203 -1.654 2.640
C 0.914 -1.022 0.144
H 1.786 -1.089 0.796
H 1.140 0.088 -2.174
H -0.787 -0.018 2.096
C -1.407 -1.612 0.006
H 0.188 3.995 -0.959
N 0.711 0.399 -0.155
C 0.862 0.761 -1.358
C -0.444 -1.059 2.134
N 0.311 3.019 -0.768
H -2.170 -2.218 0.492
H -1.813 -0.602 -0.145
H 0.234 2.651 0.163

Bonds of each atom but hydrogen, with their lengths:
N1: C8 1.436, C12 1.452, C16 1.453
C4: O6 1.218, C15 1.502, N17 1.347
O6: C4 1.218
C8: N1 1.436, H3 1.095, H9 1.091, N14 1.466
C12: N1 1.452, H2 1.090, H18 1.089, H19 1.099
N14: C8 1.466, C15 1.265
C15: C4 1.502, H10 1.094, N14 1.265
C16: N1 1.453, H5 1.090, H7 1.089, H11 1.097
N17: C4 1.347, H13 1.002, H20 1.004

Double bonds: C4=O6, N14=C15

N14=C15 E: C8 and C4 on opposite sides

SMILES: CN(C)C/N=C/C(N)=O

Atoms in the order of the SMILES: C16, N1, C12, C8, N14, C15, C4, N17, O6

15
C5H6ClF3
C -0.586 0.482 0.677
C -1.402 -0.767 0.670
H 0.029 -0.002 -2.330
F -2.288 -0.773 -0.336
H 0.689 -1.201 -1.206
Cl 2.362 0.131 -2.163
H 1.311 -0.534 1.174
H 1.262 1.227 1.652
H 0.511 1.821 -0.653
C 0.876 0.442 1.021
F -2.099 -0.883 1.805
H -1.169 1.322 1.025
C 0.452 0.778 -0.375
C 0.722 -0.161 -1.509
F -0.668 -1.882 0.547

Bonds of each atom but hydrogen, with their lengths:
C1: C2 1.492, C10 1.502, H12 1.080, C13 1.507
C2: C1 1.492, F4 1.341, F11 1.337, F15 1.341
F4: C2 1.341
Cl6: C14 1.790
C10: C1 1.502, H7 1.079, H8 1.079, C13 1.497
F11: C2 1.337
C13: C1 1.507, H9 1.081, C10 1.497, C14 1.497
C14: H3 1.086, H5 1.084, Cl6 1.790, C13 1.497
F15: C2 1.341

SMILES: FC(F)(F)[C@H]1C[C@H]1CCl

Atoms in the order of the SMILES: F11, C2, F4, F15, C1, C10, C13, C14, Cl6

14
C7H5NS
C 0.162 0.738 1.201
C -0.497 1.380 0.150
C -0.694 0.725 -1.053
H 1.141 -1.070 1.836
C 0.433 -1.223 -0.175
C -0.230 -0.582 -1.222
H 1.012 0.670 3.363
H -0.858 2.391 0.277
S 0.364 1.632 2.700
H 0.795 -2.232 -0.308
C -0.439 -1.265 -2.464
C 0.628 -0.566 1.029
N -0.611 -1.818 -3.467
H -1.207 1.218 -1.866

Bonds of each atom but hydrogen, with their lengths:
C1: C2 1.397, S9 1.757, C12 1.395
C2: C1 1.397, C3 1.384, H8 1.081
C3: C2 1.384, C6 1.397, H14 1.080
C5: C6 1.395, H10 1.080, C12 1.385
C6: C3 1.397, C5 1.395, C11 1.433
S9: C1 1.757, H7 1.336
C11: C6 1.433, N13 1.158
C12: C1 1.395, H4 1.081, C5 1.385
N13: C11 1.158

Triple bond: C11#N13
Aromatic bonds: C1:C2, C1:C12, C2:C3, C3:C6, C5:C6, C5:C12

SMILES: N#Cc1ccc(S)cc1

Atoms in the order of the SMILES: N13, C11, C6, C3, C2, C1, S9, C12, C5